Vibrations, calculated (gas phase, harmonic)

N/C=C/C=C\C=C\c1ccc(F)cc1, C12H12FN:

Harmonic vibrations (cm^-1): 16, 45, 69, 96, 136, 159, 176, 235, 246, 284, 354, 385, 389, 420, 441, 478, 493, 535, 560, 591, 641, 660, 721, 776, 799, 823, 837, 841, 871, 877, 938, 954, 972, 976, 1002, 1027, 1032, 1095, 1114, 1176, 1179, 1221, 1232, 1264, 1268, 1291, 1322, 1323, 1341, 1346, 1355, 1439, 1469, 1549, 1622, 1637, 1653, 1660, 1672, 1709, 3139, 3144, 3158, 3165, 3172, 3176, 3182, 3195, 3215, 3216, 3574, 3685
Zero-point energy: 5.692 eV
Entropy at 298.15 K (vibrations below 60 cm^-1 counted as 60): 482.9 J/(mol K)
Rotational constants (GHz): 1.818, 0.205, 0.184

N/C=C/C=C/C=C\c1ccc([N+](=O)[O-])cc1, C12H12N2O2:

Harmonic vibrations (cm^-1): 25, 36, 58, 78, 95, 107, 149, 182, 234, 254, 276, 292, 330, 370, 388, 420, 434, 465, 520, 532, 540, 550, 614, 637, 692, 728, 750, 781, 816, 832, 853, 870, 877, 892, 939, 976, 988, 1000, 1018, 1033, 1055, 1098, 1122, 1134, 1190, 1199, 1201, 1223, 1252, 1295, 1323, 1334, 1336, 1343, 1372, 1383, 1430, 1459, 1532, 1577, 1623, 1642, 1647, 1658, 1667, 1709, 3131, 3143, 3149, 3167, 3172, 3176, 3188, 3206, 3233, 3234, 3582, 3695
Zero-point energy: 5.983 eV
Entropy at 298.15 K (vibrations below 60 cm^-1 counted as 60): 517.9 J/(mol K)
Rotational constants (GHz): 1.048, 0.176, 0.155